Reaction enthalpies from bond strengths (computed, isolated molecules, 298.15 K, bond dissociation enthalpies in kcal/mol, from a machine-learned potential, ±0.5 kcal/mol)

C=CC(=O)CC(=O)SC + chloromethane (CCl) -> CSC(C)=O + C=CC(=O)CCl
Broken: C-C in C=CC(=O)CC(=O)SC 75.9, C-Cl in chloromethane (CCl) 83.6
Formed: C-C in CSC(C)=O 83.6, C-Cl in C=CC(=O)CCl 75.9
ΔH = 159.5 - 159.5 = 0.0 kcal/mol